# Reaction enthalpies from bond strengths, computed (gas phase, 298.15 K, bond dissociation enthalpies in kJ/mol, ±2 kJ/mol)

Cc1ccnnn1 + hydrogen peroxide, OO → Oc1ccnnn1 + methanol, CO: ΔH -235.7 kJ/mol
  broken: C-C in Cc1ccnnn1 422.9, O-O in hydrogen peroxide, OO 209.5
  formed: C-O in Oc1ccnnn1 484.0, C-O in methanol, CO 384.1